Calculated electron affinities of radicals (gas phase, 298.15 K, from a machine-learned potential, ±0.5 kcal/mol)

radical: anion, electron affinity (kcal/mol)
CSC1CC(=O)N([NH])C1: CSC1CC(=O)N([NH-])C1, 28.0
CSC1[CH]C(=O)N(N)C1: CSC1[CH-]C(=O)N(N)C1, 47.3